# Bonds broken and formed, calculated (isolated molecules, 298.15 K, bond dissociation enthalpies in kJ/mol, machine-learned potential, ±3 kJ/mol)

NCCNS(=O)(=O)c1cccc(C(F)(F)F)c1 + O → O=S(=O)(NCCO)c1cccc(C(F)(F)F)c1 + N: ΔH 18.6 kJ/mol
  broken: C-N in NCCNS(=O)(=O)c1cccc(C(F)(F)F)c1 371.0, O-H in O 496.4
  formed: C-O in O=S(=O)(NCCO)c1cccc(C(F)(F)F)c1 400.2, N-H in N 448.6

NCCNS(=O)(=O)c1cccc(C=O)c1 + CCl → CC=O + NCCNS(=O)(=O)c1cccc(Cl)c1: ΔH 5.7 kJ/mol
  broken: C-C in NCCNS(=O)(=O)c1cccc(C=O)c1 413.0, C-Cl in CCl 349.7
  formed: C-C in CC=O 353.0, C-Cl in NCCNS(=O)(=O)c1cccc(Cl)c1 404.0

NCCNS(=O)(=O)c1cccc(Cl)c1 + O → NO + CCNS(=O)(=O)c1cccc(Cl)c1: ΔH 173.8 kJ/mol
  broken: N-C in NCCNS(=O)(=O)c1cccc(Cl)c1 371.2, O-H in O 496.4
  formed: N-O in NO 265.9, C-H in CCNS(=O)(=O)c1cccc(Cl)c1 427.9